Conformers, computed (gas phase, atoms numbered as in the SMILES, hydrogens last, ±0.1 kcal/mol)

O=C[C@H]1CC[C@@H](O)[C@@H](C(=O)CCl)CC1

| conformer | shape | ΔE (kcal/mol) |
| --- | --- | --- |
| 1 | O1-C2-C3-C4 -127°; C5-C6-O7-H22 -177°; C6-C8-C9-O10 50°; C8-C9-C11-Cl12 -44°; hydrogen bond O7-H···O10 2.22 Å | 0.00 |
| 2 | O1-C2-C3-C4 113°; C5-C6-O7-H22 -177°; C6-C8-C9-O10 51°; C8-C9-C11-Cl12 -48°; hydrogen bond O7-H···O10 2.23 Å | 0.63 |
| 3 | O1-C2-C3-C4 1°; C5-C6-O7-H22 -169°; C6-C8-C9-O10 34°; C8-C9-C11-Cl12 -172°; hydrogen bond O7-H···O10 2.25 Å | 0.67 |
| 4 | O1-C2-C3-C4 -141°; C5-C6-O7-H22 65°; C6-C8-C9-O10 10°; C8-C9-C11-Cl12 41°; hydrogen bond O7-H···O10 2.03 Å | 0.68 |
| 5 | O1-C2-C3-C4 -5°; C5-C6-O7-H22 53°; C6-C8-C9-O10 121°; C8-C9-C11-Cl12 -43° | 1.02 |

O=C[C@@H]1CC[C@H](O)[C@@H](C(=O)CCl)CC1

| conformer | shape | ΔE (kcal/mol) |
| --- | --- | --- |
| 1 | O1-C2-C3-C4 -1°; C5-C6-O7-H22 58°; C6-C8-C9-O10 70°; C8-C9-C11-Cl12 -62° | 0.00 |
| 2 | O1-C2-C3-C4 1°; C5-C6-O7-H22 62°; C6-C8-C9-O10 73°; C8-C9-C11-Cl12 180° | 1.10 |
| 3 | O1-C2-C3-C4 1°; C5-C6-O7-H22 -44°; C6-C8-C9-O10 72°; C8-C9-C11-Cl12 -58° | 1.25 |
| 4 | O1-C2-C3-C4 -110°; C5-C6-O7-H22 63°; C6-C8-C9-O10 70°; C8-C9-C11-Cl12 -61° | 1.86 |

CC(=O)OCC[C@H](Cl)C(=O)O

| conformer | shape | ΔE (kcal/mol) |
| --- | --- | --- |
| 1 | C1-C2-O4-C5 -178°; C2-O4-C5-C6 -93°; O4-C5-C6-C7 69°; C5-C6-C7-Cl8 -177°; C6-C7-C9-O10 17° | 0.00 |
| 2 | C1-C2-O4-C5 -174°; C2-O4-C5-C6 81°; O4-C5-C6-C7 54°; C5-C6-C7-Cl8 58°; C6-C7-C9-O10 -55° | 0.59 |
| 3 | C1-C2-O4-C5 179°; C2-O4-C5-C6 178°; O4-C5-C6-C7 59°; C5-C6-C7-Cl8 -176°; C6-C7-C9-O10 23° | 0.84 |
| 4 | C1-C2-O4-C5 -180°; C2-O4-C5-C6 -82°; O4-C5-C6-C7 -60°; C5-C6-C7-Cl8 -66°; C6-C7-C9-O10 -121° | 0.99 |
| 5 | C1-C2-O4-C5 180°; C2-O4-C5-C6 -82°; O4-C5-C6-C7 -59°; C5-C6-C7-Cl8 -65°; C6-C7-C9-O10 93° | 1.21 |

C[C@H]1CNC[C@H]2[C@H](S)[C@H]3CCCCCC[C@]3([N+](=O)[O-])[C@H]21

| conformer | shape | ΔE (kcal/mol) |
| --- | --- | --- |
| 1 | C6-C7-S8-H32 173°; C15-C16-N17-O18 -40°; C1 on C2 equatorial; C7 on C6 equatorial; C16 on C20 axial | 0.00 |
| 2 | C6-C7-S8-H32 175°; C15-C16-N17-O18 -29°; C1 on C2 equatorial; C7 on C6 equatorial; C16 on C20 axial | 1.89 |
| 3 | C6-C7-S8-H32 -62°; C15-C16-N17-O18 154°; C1 on C2 equatorial; C7 on C6 equatorial; C16 on C20 axial | 1.99 |
| 4 | C6-C7-S8-H32 173°; C15-C16-N17-O18 -49°; C1 on C2 equatorial; C7 on C6 equatorial; C16 on C20 axial | 2.24 |
| 5 | C6-C7-S8-H32 -60°; C15-C16-N17-O18 -24° | 3.04 |

C[C@H]1CNC[C@H]2[C@@H](S)[C@H]3CCCCCC[C@]3([N+](=O)[O-])[C@H]21

| conformer | shape | ΔE (kcal/mol) |
| --- | --- | --- |
| 1 | C6-C7-S8-H32 65°; C15-C16-N17-O18 -20°; C1 on C2 equatorial; C7 on C6 equatorial; C16 on C20 axial | 0.00 |
| 2 | C6-C7-S8-H32 -66°; C15-C16-N17-O18 161°; C1 on C2 equatorial; C7 on C6 equatorial; C16 on C20 axial | 0.65 |
| 3 | C6-C7-S8-H32 67°; C15-C16-N17-O18 -31°; C1 on C2 equatorial; C7 on C6 equatorial; C16 on C20 axial | 1.55 |
| 4 | C6-C7-S8-H32 64°; C15-C16-N17-O18 6° | 3.74 |
| 5 | C6-C7-S8-H32 61°; C15-C16-N17-O18 -50° | 4.51 |

NC(=O)c1cccc(/C=C/C2CC2)c1

| conformer | shape | ΔE (kcal/mol) |
| --- | --- | --- |
| 1 | H15-N1-C2-O3 -160°; N1-C2-C4-C5 18°; C7-C8-C9-C10 162°; C9-C10-C11-C12 -92° | 0.00 |
| 2 | H15-N1-C2-O3 159°; N1-C2-C4-C5 -19°; C7-C8-C9-C10 -9°; C9-C10-C11-C12 -90° | 0.08 |
| 3 | H15-N1-C2-O3 10°; N1-C2-C4-C5 -17°; C7-C8-C9-C10 -169°; C9-C10-C11-C12 -17° | 0.10 |
| 4 | H15-N1-C2-O3 -10°; N1-C2-C4-C5 -160°; C7-C8-C9-C10 -165°; C9-C10-C11-C12 -18° | 0.26 |
| 5 | H15-N1-C2-O3 159°; N1-C2-C4-C5 162°; C7-C8-C9-C10 11°; C9-C10-C11-C12 -17° | 0.30 |